# Proton affinities (calculated, gas phase, 298.15 K, from a machine-learned potential, ±0.02 eV)

## CC(C)(C)CC(O)CF

ion formed            atom  proton affinity (eV)
CC(C)(C)CC([OH2+])CF  O     8.330

## NCC#CCBr

ion formed     atom  proton affinity (eV)
[NH3+]CC#CCBr  N     9.243